A relaxed molecule: computed positions (Å); atoms in the order of the SMILES, hydrogens last

CC#CC[C@@H](F)C(C)(C)C:

{"atoms": ["C", "C", "C", "C", "C", "F", "C", "C", "C", "C", "H", "H", "H", "H", "H", "H", "H", "H", "H", "H", "H", "H", "H", "H", "H"],
 "positions": [[2.721, -2.062, 3.362], [1.956, -1.701, 2.172], [1.327, -1.402, 1.187], [0.544, -1.023, 0.014], [0.062, 0.419, 0.087], [1.193, 1.232, 0.008], [-0.929, 0.843, -0.999], [-2.232, 0.063, -0.825], [-1.221, 2.333, -0.815], [-0.358, 0.604, -2.395], [2.781, -1.22, 4.049], [3.735, -2.354, 3.096], [2.253, -2.894, 3.884], [1.143, -1.144, -0.889], [-0.318, -1.686, -0.074], [-0.383, 0.607, 1.066], [-2.988, 0.459, -1.502], [-2.615, 0.155, 0.193], [-2.111, -0.996, -1.051], [-1.627, 2.529, 0.178], [-1.954, 2.661, -1.552], [-0.318, 2.927, -0.937], [-1.047, 0.991, -3.146], [0.597, 1.114, -2.517], [-0.213, -0.457, -2.596]]}